**Reaction enthalpies from bond strengths, computed (gas phase, 298.15 K, bond dissociation enthalpies in kJ/mol, ±1.8 kJ/mol)**

NCCN=C=S + hydrogen fluoride, F -> FCN=C=S + methylamine, CN; broken C-C in NCCN=C=S 314, F-H in hydrogen fluoride, F 570; formed C-F in FCN=C=S 430, C-H in methylamine, CN 388; ΔH 884 - 818 = 66 kJ/mol

O=CCN=C=S + hydrogen bromide, Br -> S=C=NCBr + formaldehyde, C=O; broken C-C in O=CCN=C=S 300, Br-H in hydrogen bromide, Br 365; formed C-Br in S=C=NCBr 244, C-H in formaldehyde, C=O 368; ΔH 665 - 612 = 53 kJ/mol